Computed geometry (isolated molecules, Å, at the energy minimum)

22
C9H10N2S
S -2.082 -2.700 1.507
H -2.512 0.471 -2.480
C -3.060 -0.404 -2.158
H 3.428 2.536 -0.354
H 2.525 2.685 1.948
H 0.099 -1.420 2.299
C 2.709 1.809 -0.004
C 0.852 -0.066 0.896
C 2.203 1.892 1.289
C -2.695 -1.120 -1.095
H -3.231 -1.990 -0.748
C 1.377 -0.165 -0.394
H 2.693 0.699 -1.842
C -1.215 -1.467 0.809
H -1.019 -0.024 -0.611
H 1.086 -0.991 -1.028
C 2.291 0.781 -0.842
N -1.575 -0.814 -0.325
C 1.268 0.966 1.736
N -0.062 -1.026 1.388
H -3.932 -0.693 -2.721
H 0.853 1.038 2.732
SMILES: C=CNC(=S)Nc1ccccc1

28
C9H17FO
H -0.269 2.422 -1.594
H 2.577 2.146 -0.398
H 0.516 3.636 -0.579
C 0.580 1.648 0.257
H 1.482 3.066 1.625
C -1.307 -1.683 -0.598
H 2.409 0.477 0.162
C 0.846 2.181 1.664
H 1.348 1.431 2.278
H 0.225 -0.317 1.028
H -1.443 -4.475 -0.663
C -0.712 -0.317 -0.864
O 0.905 -2.495 -0.217
H -0.086 2.457 2.160
C 1.915 1.279 -0.388
H -1.229 0.673 0.930
F -1.699 0.426 -1.527
C -0.104 2.738 -0.565
C -0.284 -2.730 -0.218
C -0.308 0.404 0.403
C -0.829 -4.086 0.149
H -1.820 -2.031 -1.498
H 0.124 -0.412 -1.555
H -1.073 3.000 -0.138
H 1.791 0.951 -1.420
H -0.012 -4.769 0.358
H -1.472 -3.998 1.025
H -2.070 -1.625 0.183
SMILES: CC(=O)C[C@@H](F)CC(C)(C)C

39
C17H19N3
H 3.214 -2.704 2.704
H 3.089 -0.746 1.206
H 1.250 -3.182 4.249
H 2.612 -1.278 3.535
C 0.979 0.337 0.213
H -1.898 2.653 -5.746
C -0.100 1.554 -1.638
H 2.102 -2.098 0.644
H -0.036 4.017 -4.697
C -0.132 -1.182 1.757
C -0.046 3.340 -3.854
H 1.402 2.837 -0.836
C 0.761 2.639 -1.685
N -2.718 0.110 -3.871
H -1.066 0.176 -0.240
H -1.900 -2.756 2.722
N -2.706 0.994 -4.914
H -0.292 -2.014 1.050
H 0.279 -0.908 3.802
C -1.531 -1.844 3.191
C -0.976 1.370 -2.747
C -1.903 0.298 -2.863
H 1.492 4.344 -2.773
H -2.031 -1.694 4.144
C 2.197 -1.332 1.428
C 1.103 -2.783 3.245
H 1.943 0.730 -0.093
C -1.866 1.995 -4.885
H 0.893 -3.623 2.577
H -1.449 0.294 2.691
C -0.123 0.631 -0.504
C -1.521 -0.662 2.174
C -0.949 2.259 -3.833
H -1.969 -0.454 -2.087
C 0.800 3.514 -2.786
C 2.362 -2.029 2.783
H -2.306 -0.622 1.424
C 0.009 -1.750 3.158
N 1.033 -0.430 1.358
SMILES: C(=C\N1CCC[C@@H]2CC[C@H]21)/c1cccc2cnncc12

14
C6H5N3
H -1.461 0.085 -2.179
C -0.904 0.388 -1.305
N -0.160 2.126 0.156
C -0.835 1.715 -0.927
C -0.242 -0.566 -0.531
N 1.194 -1.043 1.368
H 1.011 1.577 1.752
C 0.468 1.217 0.885
H 1.408 -0.749 2.304
C 0.473 -0.158 0.601
H 0.954 -2.016 1.286
N -0.286 -3.100 -1.055
C -0.284 -1.958 -0.857
H -1.336 2.482 -1.500
SMILES: N#Cc1ccncc1N